Calculated conformers (isolated molecules, atoms numbered as in the SMILES, hydrogens last, ±0.4 kJ/mol)

**C#CCC[C@H](C=O)C(F)F**

conformer	shape	ΔE (kJ/mol)
1	C2-C3-C4-C5 -61°; C3-C4-C5-C6 -73°; C4-C5-C6-O7 4°; C4-C5-C8-F9 -176°	0.00
2	C2-C3-C4-C5 58°; C3-C4-C5-C6 -82°; C4-C5-C6-O7 165°; C4-C5-C8-F9 56°	4.34
3	C2-C3-C4-C5 -176°; C3-C4-C5-C6 -69°; C4-C5-C6-O7 -11°; C4-C5-C8-F9 -64°	5.41
4	C2-C3-C4-C5 -174°; C3-C4-C5-C6 68°; C4-C5-C6-O7 -106°; C4-C5-C8-F9 -166°	7.14
5	C2-C3-C4-C5 180°; C3-C4-C5-C6 -69°; C4-C5-C6-O7 94°; C4-C5-C8-F9 60°	7.48

**C#CCC[C@H](C=O)[C@@H]1CO1**

conformer	shape	ΔE (kJ/mol)
1	C2-C3-C4-C5 58°; C3-C4-C5-C6 -175°; C4-C5-C6-O7 3°; C4-C5-C8-C9 -97°	0.00
2	C2-C3-C4-C5 -61°; C3-C4-C5-C6 -71°; C4-C5-C6-O7 -4°; C4-C5-C8-C9 -96°	0.29
3	C2-C3-C4-C5 59°; C3-C4-C5-C6 -173°; C4-C5-C6-O7 -107°; C4-C5-C8-C9 -93°	4.31
4	C2-C3-C4-C5 -176°; C3-C4-C5-C6 -69°; C4-C5-C6-O7 -5°; C4-C5-C8-C9 -96°	5.10

**C#CCC[C@H](C=O)S(C)(=O)=O**

conformer	shape	ΔE (kJ/mol)
1	C2-C3-C4-C5 59°; C3-C4-C5-C6 -78°; C4-C5-C6-O7 153°; C4-C5-S8-C9 -171°	0.00
2	C2-C3-C4-C5 -61°; C3-C4-C5-C6 -66°; C4-C5-C6-O7 146°; C4-C5-S8-C9 -170°	0.23
3	C2-C3-C4-C5 59°; C3-C4-C5-C6 -157°; C4-C5-C6-O7 149°; C4-C5-S8-C9 -168°	0.46
4	C2-C3-C4-C5 53°; C3-C4-C5-C6 -88°; C4-C5-C6-O7 -39°; C4-C5-S8-C9 58°	0.82
5	C2-C3-C4-C5 -178°; C3-C4-C5-C6 -72°; C4-C5-C6-O7 -15°; C4-C5-S8-C9 59°	2.32

**C#CCC[C@H](C=O)c1ccc(OC)cc1**

conformer	shape	ΔE (kJ/mol)
1	C2-C3-C4-C5 59°; C3-C4-C5-C6 -177°; C4-C5-C6-O7 -6°; C4-C5-C8-C9 -109°; C10-C11-O12-C13 179°	0.00
2	C2-C3-C4-C5 -60°; C3-C4-C5-C6 -68°; C4-C5-C6-O7 -10°; C4-C5-C8-C9 -106°; C10-C11-O12-C13 180°	2.19
3	C2-C3-C4-C5 -60°; C3-C4-C5-C6 -68°; C4-C5-C6-O7 -10°; C4-C5-C8-C9 65°; C10-C11-O12-C13 179°	2.20
4	C2-C3-C4-C5 179°; C3-C4-C5-C6 -177°; C4-C5-C6-O7 -7°; C4-C5-C8-C9 -116°; C10-C11-O12-C13 -180°	5.48
5	C2-C3-C4-C5 179°; C3-C4-C5-C6 -176°; C4-C5-C6-O7 -5°; C4-C5-C8-C9 -116°; C10-C11-O12-C13 -1°	5.54

**C#CCC[C@H](C=O)c1cccs1**

conformer	shape	ΔE (kJ/mol)
1	C2-C3-C4-C5 59°; C3-C4-C5-C6 -176°; C4-C5-C6-O7 0°; C4-C5-C8-C9 -116°	0.00
2	C2-C3-C4-C5 -60°; C3-C4-C5-C6 -68°; C4-C5-C6-O7 -10°; C4-C5-C8-C9 71°	2.54
3	C2-C3-C4-C5 180°; C3-C4-C5-C6 -177°; C4-C5-C6-O7 -3°; C4-C5-C8-C9 61°	6.18
4	C2-C3-C4-C5 61°; C3-C4-C5-C6 -178°; C4-C5-C6-O7 106°; C4-C5-C8-C9 52°	7.66
5	C2-C3-C4-C5 -178°; C3-C4-C5-C6 -69°; C4-C5-C6-O7 -9°; C4-C5-C8-C9 62°	7.85

**C#CCC[C@H]([SiH3])C=O**

conformer	shape	ΔE (kJ/mol)
1	C2-C3-C4-C5 60°; C3-C4-C5-Si6 -170°; C4-C5-C7-O8 17°	0.00
2	C2-C3-C4-C5 -56°; C3-C4-C5-Si6 -61°; C4-C5-C7-O8 15°	4.62
3	C2-C3-C4-C5 63°; C3-C4-C5-Si6 -170°; C4-C5-C7-O8 -149°	8.00
4	C2-C3-C4-C5 -177°; C3-C4-C5-Si6 -66°; C4-C5-C7-O8 16°	9.67
5	C2-C3-C4-C5 73°; C3-C4-C5-Si6 -70°; C4-C5-C7-O8 17°	10.61